# Computed isomers of C8H10ClNO (gas phase, 298.15 K, ±0.9 kJ/mol)

| isomer | enthalpy above the lowest of these (kJ/mol) |
| --- | --- |
| NC(=O)/C=C/C=C/C=C/CCl | 0.0 |
| NC(=O)/C=C/C=C\C=C\CCl | 5.6 |
| NC(=O)/C=C/C=C/C=C\CCl | 6.3 |
| NC(=O)/C=C/C=C\C=C/CCl | 13.1 |